**Reaction enthalpies from bond strengths, computed (gas phase, 298.15 K, bond dissociation enthalpies in kJ/mol, from a machine-learned potential, ±2 kJ/mol)**

CC(C)(C)CNCN + hydrogen ([H][H]) -> isobutane (CC(C)C) + CNCN; broken C-C in CC(C)(C)CNCN 333, H-H in hydrogen ([H][H]) 435; formed C-H in isobutane (CC(C)C) 405, C-H in CNCN 387; ΔH 768 - 792 = -24 kJ/mol

CC(C)(C)CNCO + chlorine (ClCl) -> OCNCCl + CC(C)(C)Cl; broken C-C in CC(C)(C)CNCO 331, Cl-Cl in chlorine (ClCl) 242; formed C-Cl in OCNCCl 343, C-Cl in CC(C)(C)Cl 357; ΔH 573 - 700 = -127 kJ/mol

CC(C)CNCBr + methane (C) -> CCNCC(C)C + hydrogen bromide (Br); broken C-Br in CC(C)CNCBr 287, C-H in methane (C) 438; formed C-C in CCNCC(C)C 343, Br-H in hydrogen bromide (Br) 365; ΔH 725 - 708 = 17 kJ/mol

CC(C)CNCC(=O)O + hydrogen sulfide (S) -> CC(C)S + CNCC(=O)O; broken C-C in CC(C)CNCC(=O)O 339, S-H in hydrogen sulfide (S) 380; formed C-S in CC(C)S 308, C-H in CNCC(=O)O 389; ΔH 719 - 697 = 22 kJ/mol

CC(C)CNCC(C)C + methane (C) -> CCNCC(C)C + propane (CCC); broken C-C in CC(C)CNCC(C)C 334, C-H in methane (C) 438; formed C-C in CCNCC(C)C 343, C-H in propane (CCC) 412; ΔH 772 - 755 = 17 kJ/mol